Distorted molecules, calculated positions (Å), displacements from the relaxed shape (Å), forces (eV/Å, ±0.009) and work on the way back, half of force times distance (eV). Atoms in the order of the SMILES, hydrogens last

C=NC(=O)CC:

atom x y z dx dy dz Fx Fy Fz work
C1 0.22 -1.03 2.42 -0.02 -0.08 0.10 -0.54 0.66 -6.91 0.37
N2 -0.13 -0.21 1.35 0.05 -0.01 -0.03 1.58 -3.39 3.49 0.00
C3 0.02 -0.71 0.04 0.12 0.03 -0.03 -5.35 -8.52 4.26 0.51
O4 -0.56 -1.99 -0.14 -0.01 -0.16 0.07 3.41 6.96 -0.03 0.57
C5 0.59 0.19 -0.83 0.09 -0.01 0.11 -3.94 -0.22 -5.42 0.47
C6 -0.49 1.08 -1.49 0.05 -0.16 -0.12 1.06 8.28 3.48 0.84
H7 0.65 -2.08 2.27 -0.02 -0.15 0.14 -0.61 1.80 0.19 0.12
H8 -0.12 -0.65 3.30 -0.29 -0.05 -0.04 -0.42 0.79 2.74 0.01
H9 0.78 -0.38 -1.67 -0.06 0.00 0.12 1.96 -1.33 -1.71 0.16
H10 1.34 0.63 -0.37 -0.01 -0.08 0.12 3.72 2.65 1.62 0.03
H11 -1.41 0.71 -1.74 -0.01 -0.04 0.09 -1.64 -1.55 -0.82 0.00
H12 -0.91 1.92 -0.36 -0.02 0.10 0.16 0.97 -2.27 -3.14 0.37
H13 -0.22 2.14 -2.27 -0.11 0.22 -0.17 -0.20 -3.86 2.24 0.60

Sum of the work: 4.06 eV. Energy above the relaxed shape: 4.85 eV

O=C1N[C@H]([C@H]2CO2)[C@H]1c1cccs1:

atom x y z dx dy dz Fx Fy Fz work
O1 2.13 -1.61 0.19 -0.16 0.02 0.07 6.91 -3.84 2.75 0.49
C2 1.21 -1.26 -0.38 -0.03 -0.07 -0.11 5.17 9.13 7.13 0.79
N3 0.29 -1.61 -1.00 0.07 0.10 0.01 -11.87 -10.49 -10.35 0.99
C4 -0.59 -0.54 -0.90 0.06 0.01 0.02 -4.28 2.11 -0.74 0.13
C5 -1.04 0.12 -2.28 -0.02 0.05 -0.05 0.29 -1.98 3.76 0.15
C6 -0.19 -0.16 -3.35 -0.01 -0.08 0.07 3.07 1.26 -4.74 0.23
O7 -1.43 -0.89 -3.25 -0.04 -0.05 0.01 0.87 0.47 0.26 0.03
C8 0.52 0.18 -0.14 0.02 0.02 -0.02 -1.47 -1.62 2.67 0.06
C9 0.27 0.59 1.30 0.05 0.01 0.02 -3.64 2.70 -5.54 0.13
C10 0.78 0.13 2.37 0.00 0.01 -0.06 1.50 -0.35 2.71 0.08
C11 0.33 0.81 3.52 0.05 0.04 -0.07 1.04 -0.95 5.62 0.19
C12 -0.64 1.70 3.38 0.02 -0.01 0.08 -0.16 0.05 -3.44 0.14
S13 -1.03 1.90 1.68 -0.10 0.08 0.07 1.69 -1.75 -0.25 0.16
H14 0.04 -2.64 -1.38 -0.02 -0.01 0.00 0.97 3.00 1.06 0.02
H15 -1.55 -0.78 -0.31 -0.01 -0.06 0.00 1.66 0.35 -0.68 0.02
H16 -1.65 1.00 -2.17 0.00 0.05 -0.01 -0.12 0.17 -0.25 -0.01
H17 -0.19 0.62 -4.20 0.02 -0.05 -0.01 -0.28 -1.31 1.21 -0.02
H18 0.90 -0.64 -3.42 0.17 0.03 -0.07 -2.77 0.38 0.95 0.26
H19 0.99 0.86 -0.71 0.02 -0.09 0.00 1.50 2.81 -1.85 0.11
H20 1.57 -0.55 2.23 0.03 0.10 -0.20 0.96 -1.09 0.61 0.10
H21 0.68 0.62 4.65 0.08 0.08 0.05 -0.45 0.11 -2.77 0.08
H22 -1.18 2.38 3.94 0.03 0.04 -0.03 -0.58 0.84 1.88 0.02

Sum of the work: 4.17 eV. Energy above the relaxed shape: 4.09 eV

CC(=O)CCC(=O)[N+](=O)[O-]:

atom x y z dx dy dz Fx Fy Fz work
C1 -1.57 2.31 -0.69 -0.02 0.13 -0.02 0.09 -3.50 5.42 0.28
C2 -0.65 1.09 -0.60 -0.03 0.08 0.05 2.44 -2.08 -2.92 0.19
O3 0.30 0.79 -1.35 -0.10 -0.18 -0.06 -0.33 3.03 -0.66 0.24
C4 -0.85 -0.12 0.17 0.16 0.04 -0.07 -8.98 2.59 5.25 0.85
C5 0.01 -1.22 0.16 -0.02 0.04 -0.03 5.67 -1.89 -1.85 0.07
C6 1.38 -0.80 0.86 0.06 -0.03 0.09 -0.99 4.12 -1.15 0.14
O7 1.61 0.23 1.50 0.11 0.11 -0.03 -0.87 -3.22 -1.14 0.21
N8 2.51 -1.51 0.26 -0.04 0.10 -0.09 5.04 -2.02 1.15 0.25
O9 2.29 -2.63 -0.19 -0.02 0.06 -0.02 -1.11 0.04 -0.49 -0.02
O10 3.72 -1.16 0.46 0.07 -0.02 -0.12 -2.77 0.68 -0.30 0.09
H11 -1.21 2.91 -1.41 -0.02 -0.02 -0.04 1.20 2.62 -1.84 0.00
H12 -1.65 2.63 0.47 -0.03 0.02 0.14 0.10 0.09 -3.03 0.21
H13 -2.51 1.88 -0.98 0.05 0.02 -0.03 -0.76 0.04 -0.08 0.02
H14 -1.23 0.33 1.29 -0.07 0.12 0.03 1.46 -1.57 -2.09 0.18
H15 -1.91 -0.56 -0.04 0.07 -0.02 0.06 1.38 0.93 -0.13 -0.04
H16 0.20 -1.71 -0.93 -0.01 -0.11 -0.11 -0.12 1.67 2.52 0.23
H17 -0.24 -2.06 0.71 0.04 0.07 -0.06 -1.44 -1.53 1.33 0.12

Sum of the work: 3.03 eV. Energy above the relaxed shape: 3.08 eV

CC(=O)CC(=O)CC(=O)CN:

atom x y z dx dy dz Fx Fy Fz work
C1 -1.78 0.53 -2.33 0.00 0.21 -0.04 1.12 -7.19 6.81 0.89
C2 -0.92 0.84 -0.94 0.07 0.03 0.17 -2.48 -0.97 -11.59 1.09
O3 -1.43 0.82 0.07 0.02 -0.01 0.06 -2.05 -0.03 7.13 -0.19
C4 0.32 1.13 -1.55 -0.11 -0.12 -0.15 -1.71 12.24 9.93 1.39
C5 1.08 1.55 -0.08 -0.15 -0.11 0.11 5.55 6.11 -4.88 1.02
O6 1.87 2.86 -0.28 0.01 0.16 -0.08 -4.49 -7.31 1.86 0.68
C7 1.26 0.69 1.13 0.01 -0.10 0.08 0.20 -0.43 -1.09 0.02
C8 0.73 -0.80 0.99 -0.09 -0.16 0.10 8.56 8.10 -11.55 1.61
O9 1.18 -1.14 -0.16 0.09 0.14 -0.05 -2.05 -2.23 2.91 0.32
C10 0.03 -1.25 1.95 -0.03 0.00 -0.10 -4.92 -4.50 11.40 0.50
N11 -0.31 -2.70 1.86 0.00 -0.06 -0.04 -0.96 3.03 0.89 0.11
H12 -2.72 0.25 -2.00 0.10 0.09 0.00 -2.37 0.37 0.03 0.10
H13 -1.63 1.11 -3.06 0.09 0.08 0.05 0.70 4.69 -5.26 -0.09
H14 -1.40 -0.53 -2.63 -0.05 0.09 0.01 -0.14 1.68 0.26 -0.08
H15 0.33 2.12 -2.02 -0.08 0.04 0.08 -0.02 -0.88 -0.46 0.04
H16 0.78 0.41 -1.80 -0.16 0.00 0.09 6.19 -9.76 -4.48 0.70
H17 0.54 1.18 1.69 -0.09 -0.11 -0.11 -0.73 1.34 2.76 0.19
H18 2.34 0.74 1.38 0.06 -0.06 -0.05 -0.97 0.03 0.52 0.04
H19 0.82 -0.97 3.03 0.15 0.15 0.08 -2.15 -0.92 -2.83 0.34
H20 -0.96 -0.73 2.30 -0.12 -0.09 0.11 2.09 -0.29 -1.05 0.17
H21 -1.10 -2.51 1.18 -0.17 0.24 0.06 1.95 -2.44 0.19 0.45
H22 0.62 -3.14 1.77 0.11 0.05 0.10 -1.31 -0.64 -1.49 0.16

Sum of the work: 9.46 eV. Energy above the relaxed shape: 9.97 eV